Geometry of CC(C)[C@@H]1C(=O)OC[C@H]1F, C7H11FO2 (computed, isolated molecules, Å, at the energy minimum)

21
CC(C)[C@@H]1C(=O)OC[C@H]1F C7H11FO2
C 0.08 0.69 -1.60
C 0.29 1.13 -0.15
C -0.83 2.06 0.30
C 0.42 -0.06 0.81
C 1.66 -0.88 0.48
O 2.80 -0.52 0.54
O 1.31 -2.11 0.04
C -0.12 -2.24 -0.03
C -0.70 -1.09 0.78
F -0.97 -1.52 2.07
H 0.10 1.55 -2.26
H 0.87 0.01 -1.93
H -0.88 0.19 -1.73
H 1.24 1.66 -0.09
H -0.66 2.42 1.31
H -0.89 2.93 -0.36
H -1.80 1.57 0.28
H 0.53 0.32 1.83
H -0.42 -2.19 -1.07
H -0.40 -3.20 0.40
H -1.64 -0.72 0.36

Rotational constants (GHz): 1.589, 1.247, 0.953